# Electron affinities of radicals, computed (gas phase, 298.15 K, ±0.02 eV)

| radical | anion | electron affinity (eV) |
| --- | --- | --- |
| C=Cc1ccccc1[O] | C=Cc1ccccc1[O-] | 2.397 |
| C=Cc1ccccc1[S] | C=Cc1ccccc1[S-] | 2.482 |